## Bond dissociation enthalpy by substituent, calculated (isolated molecules, 298.15 K, machine-learned potential, ±3 kJ/mol)

substituent	molecule	product	bond dissociation enthalpy (kJ/mol)
tert-butyl	CC(C)(C)c1cccnc1-c1ccccc1	CC(C)(C)c1c[c]cnc1-c1ccccc1 + [H]	472
amino	Nc1cccnc1-c1ccccc1	Nc1c[c]cnc1-c1ccccc1 + [H]	473
hydroxy	Oc1cccnc1-c1ccccc1	Oc1c[c]cnc1-c1ccccc1 + [H]	473
phenyl	c1ccc(-c2cccnc2-c2ccccc2)cc1	[c]1cnc(-c2ccccc2)c(-c2ccccc2)c1 + [H]	474
aminomethyl	NCc1cccnc1-c1ccccc1	NCc1c[c]cnc1-c1ccccc1 + [H]	474
carboxymethyl	O=C(O)Cc1cccnc1-c1ccccc1	O=C(O)Cc1c[c]cnc1-c1ccccc1 + [H]	475
H	c1ccc(-c2ccccn2)cc1	[c]1ccc(-c2ccccc2)nc1 + [H]	476
carbamoyl	NC(=O)c1cccnc1-c1ccccc1	NC(=O)c1c[c]cnc1-c1ccccc1 + [H]	476

substituent	molecule	product	bond dissociation enthalpy (kJ/mol)
chloro	O=C(NC(Cl)c1ccccc1)c1ccccc1	O=[C]c1ccccc1 + [NH]C(Cl)c1ccccc1	402
methyl	CC(NC(=O)c1ccccc1)c1ccccc1	CC([NH])c1ccccc1 + O=[C]c1ccccc1	404
vinyl	C=CC(NC(=O)c1ccccc1)c1ccccc1	C=CC([NH])c1ccccc1 + O=[C]c1ccccc1	404
fluoro	O=C(NC(F)c1ccccc1)c1ccccc1	O=[C]c1ccccc1 + [NH]C(F)c1ccccc1	404
H	O=C(NCc1ccccc1)c1ccccc1	O=[C]c1ccccc1 + [NH]Cc1ccccc1	405
ethynyl	C#CC(NC(=O)c1ccccc1)c1ccccc1	C#CC([NH])c1ccccc1 + O=[C]c1ccccc1	406
formyl	O=CC(NC(=O)c1ccccc1)c1ccccc1	[NH]C(C=O)c1ccccc1 + O=[C]c1ccccc1	411
hydroxy	O=C(NC(O)c1ccccc1)c1ccccc1	O=[C]c1ccccc1 + [NH]C(O)c1ccccc1	413